**Computed isomers (gas phase, 298.15 K)**

C13H23NO4S (±3 kJ/mol):

isomer,ΔH relative to the lowest isomer listed (kJ/mol)
CC(C)CC(C)(C)OCCc1occc1S(N)(=O)=O,0
O=S(=O)(N[C@H]1OC[C@H]2CCC[C@H]21)[C@@H]1CC[C@@H]1CCO,25

C12H12N2O2 (±1.1 kJ/mol):

isomer,ΔH relative to the lowest isomer listed (kJ/mol)
N#CC[C@H]1C(=O)OC[C@H]1c1ccc(N)cc1,0
N#CC[C@H]1C(=O)OC[C@@H]1c1ccc(N)cc1,2

C9H13F5N2OS (±1.2 kJ/mol):

isomer,ΔH relative to the lowest isomer listed (kJ/mol)
C[C@H]1NCC[C@H](NC(=O)[C@H](C(F)F)C(F)(F)F)S1,0
C[C@H]1NCC[C@@H](NC(=O)[C@H](C(F)F)C(F)(F)F)S1,3
C[C@H]1NCC[C@@H](NC(=O)[C@@H](C(F)F)C(F)(F)F)S1,3
C[C@H]1NCC[C@H](NC(=O)[C@@H](C(F)F)C(F)(F)F)S1,6

C3H3BrF3NO2 (±1.9 kJ/mol):

isomer,ΔH relative to the lowest isomer listed (kJ/mol)
O/N=C(\Br)COC(F)(F)F,0
O=[N+]([O-])[C@H](Br)CC(F)(F)F,91

C7H11BN6O4 (±1.2 kJ/mol):

isomer,ΔH relative to the lowest isomer listed (kJ/mol)
CCOB(O)n1nnc(/N=C/[C@H]2C[C@@H]2[N+](=O)[O-])n1,0
CCOB(O)n1nnc(/N=C/[C@H]2C[C@H]2[N+](=O)[O-])n1,3
CCOB(O)n1nnc(/N=C\[C@H]2C[C@@H]2[N+](=O)[O-])n1,11
CCOB(O)n1nnc(/N=C\[C@H]2C[C@H]2[N+](=O)[O-])n1,23

C10H11NO2 (±2 kJ/mol):

isomer,ΔH relative to the lowest isomer listed (kJ/mol)
Cc1ccc(C(=O)CC(N)=O)cc1,0
N[C@H]1C[C@@H](c2ccccc2)C(=O)O1,25
O=C1C[C@H](O)CN1c1ccccc1,45
N[C@H]1C[C@@H](c2ccccc2)OC1=O,47
Nc1ccc(C(=O)CCC=O)cc1,76
CC(=O)CCC(=O)c1ccncc1,87
NCC(=O)CC(=O)c1ccccc1,93
CCC(=O)CC(=O)c1ccncc1,100
O=C1C[C@H](c2ccccc2)CN1O,179
C=C/C=C(\CC(C)=O)C(=O)CC#N,201
C#CC/C(=C\C=C)C(=O)NC(C)=O,267
C=C/C=C(\NC(C)=O)C(=O)C#CC,281